## Calculated conformers (gas phase, atoms numbered as in the SMILES, hydrogens last, from a machine-learned potential, ±0.4 kJ/mol)

### CN(C)CC(=O)[C@@]12C[C@@H](C[C@H]3CCCN3)[C@@H]1CNO2

| conformer | shape | ΔE (kJ/mol) |
| --- | --- | --- |
| 1 | C1-N2-C4-C5 -70°; N2-C4-C5-O6 -4°; C4-C5-C7-C8 164°; C8-C9-C10-C11 -176°; C9-C10-C11-C12 180° | 0.00 |
| 2 | C1-N2-C4-C5 -80°; N2-C4-C5-O6 113°; C4-C5-C7-C8 99°; C8-C9-C10-C11 -71°; C9-C10-C11-C12 177° | 0.77 |
| 3 | C1-N2-C4-C5 -70°; N2-C4-C5-O6 0°; C4-C5-C7-C8 159°; C8-C9-C10-C11 -71°; C9-C10-C11-C12 -180° | 4.35 |
| 4 | C1-N2-C4-C5 -166°; N2-C4-C5-O6 -140°; C4-C5-C7-C8 31°; C8-C9-C10-C11 -179°; C9-C10-C11-C12 178° | 5.74 |
| 5 | C1-N2-C4-C5 65°; N2-C4-C5-O6 83°; C4-C5-C7-C8 123°; C8-C9-C10-C11 -71°; C9-C10-C11-C12 176° | 6.09 |

### C(=N/[C@@H]1CCc2nsnc2C1)/c1ncn[nH]1

| conformer | shape | ΔE (kJ/mol) |
| --- | --- | --- |
| 1 | C1-N2-C3-C4 -85°; N2-C1-C12-N13 6° | 0.00 |
| 2 | C1-N2-C3-C4 -150°; N2-C1-C12-N13 -8° | 0.98 |
| 3 | C1-N2-C3-C4 -153°; N2-C1-C12-N13 -7° | 1.90 |
| 4 | C1-N2-C3-C4 -90°; N2-C1-C12-N13 9° | 2.06 |

### C(=N\[C@@H]1CCc2nsnc2C1)/c1ncn[nH]1

| conformer | shape | ΔE (kJ/mol) |
| --- | --- | --- |
| 1 | C1-N2-C3-C4 -121°; N2-C1-C12-N13 -180° | 0.00 |
| 2 | C1-N2-C3-C4 -117°; N2-C1-C12-N13 -178° | 0.16 |
| 3 | C1-N2-C3-C4 124°; N2-C1-C12-N13 -180° | 5.85 |

### CS(=O)(=O)/C=C/[C@@H]1CNCC[C@]1(F)B(O)O

| conformer | shape | ΔE (kJ/mol) |
| --- | --- | --- |
| 1 | C1-S2-C5-C6 112°; C5-C6-C7-C8 7°; C11-C12-B14-O15 115°; C12-B14-O15-H30 2°; C12-B14-O16-H31 -178°; C6 on C7 equatorial; F13 on C12 equatorial; B14 on C12 axial | 0.00 |
| 2 | C1-S2-C5-C6 104°; C5-C6-C7-C8 -128°; C11-C12-B14-O15 126°; C12-B14-O15-H30 -2°; C12-B14-O16-H31 177°; C6 on C7 axial; F13 on C12 axial; B14 on C12 equatorial | 0.97 |
| 3 | C1-S2-C5-C6 -112°; C5-C6-C7-C8 -142°; C11-C12-B14-O15 -180°; C12-B14-O15-H30 -179°; C12-B14-O16-H31 -3°; C6 on C7 axial; F13 on C12 axial; B14 on C12 equatorial | 11.71 |
| 4 | C1-S2-C5-C6 -112°; C5-C6-C7-C8 -131°; C11-C12-B14-O15 93°; C12-B14-O15-H30 -180°; C12-B14-O16-H31 179°; C6 on C7 equatorial; F13 on C12 equatorial; B14 on C12 axial | 27.54 |
| 5 | C1-S2-C5-C6 6°; C5-C6-C7-C8 25°; C11-C12-B14-O15 -158°; C12-B14-O15-H30 -173°; C12-B14-O16-H31 176°; C6 on C7 axial; F13 on C12 axial; B14 on C12 equatorial | 35.92 |

### CS(=O)(=O)/C=C\[C@@H]1CNCC[C@@]1(F)B(O)O

| conformer | shape | ΔE (kJ/mol) |
| --- | --- | --- |
| 1 | C1-S2-C5-C6 -120°; C5-C6-C7-C8 -129°; C11-C12-B14-O15 -97°; C12-B14-O15-H30 -4°; C12-B14-O16-H31 11°; C6 on C7 equatorial; F13 on C12 axial; B14 on C12 equatorial; hydrogen bond O16-H···O4 1.95 Å | 0.00 |
| 2 | C1-S2-C5-C6 77°; C5-C6-C7-C8 -127°; C11-C12-B14-O15 26°; C12-B14-O15-H30 167°; C12-B14-O16-H31 -176°; C6 on C7 equatorial; F13 on C12 axial; B14 on C12 equatorial | 27.91 |
| 3 | C1-S2-C5-C6 79°; C5-C6-C7-C8 -126°; C11-C12-B14-O15 28°; C12-B14-O15-H30 166°; C12-B14-O16-H31 -176°; C6 on C7 equatorial; F13 on C12 axial; B14 on C12 equatorial | 29.94 |

### CS(=O)(=O)/C=C\[C@@H]1CNCC[C@]1(F)B(O)O

| conformer | shape | ΔE (kJ/mol) |
| --- | --- | --- |
| 1 | C1-S2-C5-C6 110°; C5-C6-C7-C8 -145°; C11-C12-B14-O15 116°; C12-B14-O15-H30 6°; C12-B14-O16-H31 -178°; C6 on C7 axial; F13 on C12 axial; B14 on C12 equatorial | 0.00 |
| 2 | C1-S2-C5-C6 -81°; C5-C6-C7-C8 -104°; C11-C12-B14-O15 131°; C12-B14-O15-H30 -5°; C12-B14-O16-H31 -180°; C6 on C7 axial; F13 on C12 axial; B14 on C12 equatorial | 3.51 |
| 3 | C1-S2-C5-C6 -168°; C5-C6-C7-C8 -111°; C11-C12-B14-O15 23°; C12-B14-O15-H30 176°; C12-B14-O16-H31 5°; C6 on C7 axial; F13 on C12 axial; B14 on C12 equatorial; hydrogen bond O16-H···O3 1.85 Å | 4.25 |
| 4 | C1-S2-C5-C6 114°; C5-C6-C7-C8 -79°; C11-C12-B14-O15 48°; C12-B14-O15-H30 176°; C12-B14-O16-H31 180°; C6 on C7 equatorial; F13 on C12 equatorial; B14 on C12 axial | 28.19 |